Calculated bond lengths and angles (gas phase, atoms numbered as in the SMILES, hydrogens last):

COC[C@H](N)CBr:

bond: length (Å)
C1-O2: 1.409
O2-C3: 1.413
C3-C4: 1.514
C4-N5: 1.457
C4-C6: 1.523
C6-Br7: 1.951

angle: value (degrees)
C1-O2-C3: 111.6
O2-C3-C4: 107.8
C3-C4-N5: 108.2
C3-C4-C6: 112.0
N5-C4-C6: 111.2
C4-C6-Br7: 112.2

C[C@H]1C[C@H](N)C[C@H]([Si](C)(C)C)O1:

bond: length (Å)
C1-C2: 1.521
C2-C3: 1.526
C3-C4: 1.521
C4-N5: 1.460
C4-C6: 1.527
C6-C7: 1.526
C7-Si8: 1.892
Si8-C9: 1.871
Si8-C10: 1.866
Si8-C11: 1.865
C7-O12: 1.432
O12-C2: 1.429

angle: value (degrees)
C1-C2-C3: 113.4
C1-C2-O12: 111.8
C3-C2-O12: 110.7
C2-C3-C4: 112.6
C3-C4-N5: 108.9
C3-C4-C6: 108.8
N5-C4-C6: 114.9
C4-C6-C7: 111.1
C6-C7-Si8: 114.8
C6-C7-O12: 110.6
Si8-C7-O12: 105.6
C7-Si8-C9: 108.4
C7-Si8-C10: 108.9
C7-Si8-C11: 108.2

C[C@H]1C[C@H](N)C[C@@H]([Si](C)(C)C)O1:

bond: length (Å)
C1-C2: 1.510
C2-C3: 1.521
C3-C4: 1.526
C4-N5: 1.464
C4-C6: 1.528
C6-C7: 1.524
C7-Si8: 1.889
Si8-C9: 1.871
Si8-C10: 1.865
Si8-C11: 1.867
C7-O12: 1.434
O12-C2: 1.425

angle: value (degrees)
C1-C2-C3: 112.3
C1-C2-O12: 107.0
C3-C2-O12: 110.0
C2-C3-C4: 112.2
C3-C4-N5: 109.3
C3-C4-C6: 109.4
N5-C4-C6: 109.3
C4-C6-C7: 111.6
C6-C7-Si8: 114.9
C6-C7-O12: 110.0
Si8-C7-O12: 106.3
C7-Si8-C9: 108.5
C7-Si8-C10: 108.0
C7-Si8-C11: 109.4

C[C@H]1C[C@@H](N)C[C@H]([Si](C)(C)C)O1:

bond: length (Å)
C1-C2: 1.511
C2-C3: 1.522
C3-C4: 1.526
C4-N5: 1.460
C4-C6: 1.521
C6-C7: 1.527
C7-Si8: 1.912
Si8-C9: 1.871
Si8-C10: 1.865
Si8-C11: 1.874
C7-O12: 1.436
O12-C2: 1.418

angle: value (degrees)
C1-C2-C3: 112.8
C1-C2-O12: 106.9
C3-C2-O12: 110.2
C2-C3-C4: 111.2
C3-C4-N5: 114.9
C3-C4-C6: 109.0
N5-C4-C6: 109.1
C4-C6-C7: 112.1
C6-C7-Si8: 117.1
C6-C7-O12: 110.8
Si8-C7-O12: 113.6
C7-Si8-C9: 105.7
C7-Si8-C10: 107.1
C7-Si8-C11: 116.0